## Bonds broken and formed (calculated, isolated molecules, 298.15 K, bond dissociation enthalpies in kcal/mol, from a machine-learned potential, ±0.5 kcal/mol)

C=C=CCCO + O → OCO + C=C=CC: ΔH 4.6 kcal/mol
  broken: C-C in C=C=CCCO 73.7, O-H in O 118.6
  formed: C-O in OCO 98.7, C-H in C=C=CC 89.0

C=Cc1ccc(OC(C)=O)s1 + OO → C=Cc1ccc(O)s1 + CC(=O)OO: ΔH -6.8 kcal/mol
  broken: C-O in C=Cc1ccc(OC(C)=O)s1 99.8, O-O in OO 50.1
  formed: C-O in C=Cc1ccc(O)s1 110.9, O-O in CC(=O)OO 45.8

CCc1cccc(NCNC(C)=O)c1 + BrBr → CC(=O)NCNc1cccc(C(C)Br)c1 + Br: ΔH -13.9 kcal/mol
  broken: C-H in CCc1cccc(NCNC(C)=O)c1 87.7, Br-Br in BrBr 46.0
  formed: C-Br in CC(=O)NCNc1cccc(C(C)Br)c1 60.4, H-Br in Br 87.2

Cc1nc(C(=O)O)co1 + BrBr → CBr + O=C(O)c1coc(Br)n1: ΔH 6.9 kcal/mol
  broken: C-C in Cc1nc(C(=O)O)co1 115.6, Br-Br in BrBr 46.0
  formed: C-Br in CBr 70.2, C-Br in O=C(O)c1coc(Br)n1 84.5